Enthalpies of isomers, computed (gas phase, 298.15 K)

**C6H12OS2 (±0.19 kcal/mol)**

| isomer | relative enthalpy (kcal/mol) |
| --- | --- |
| C[S@@](=O)[C@H]1CC[C@@H](S)C1 | 0.2 |
| C[S@@](=O)[C@H]1CC[C@H](S)C1 | 0.5 |
| C[S@@](=O)[C@@H]1CC[C@H](S)C1 | 0.0 |
| C[S@@](=O)[C@@H]1CC[C@@H](S)C1 | 0.8 |

**C5H11NO2Si (±0.19 kcal/mol)**

| isomer | relative enthalpy (kcal/mol) |
| --- | --- |
| O=C(CCCO)/N=C/[SiH3] | 0.0 |
| O=C(CCCO)/N=C\[SiH3] | 0.0 |

**C13H12S (±0.6 kcal/mol)**

| isomer | relative enthalpy (kcal/mol) |
| --- | --- |
| C=C(C)c1ccc(-c2cccs2)cc1 | 0.0 |
| C=CCc1ccc(-c2cccs2)cc1 | 4.3 |

**C11H15F2N3OS (±0.3 kcal/mol)**

| isomer | relative enthalpy (kcal/mol) |
| --- | --- |
| C=C(F)[C@@H](NC(C)=O)[C@@H](F)Nc1scc(N)c1C | 0.0 |
| C=C(F)[C@@H](NC(C)=O)[C@H](F)Nc1scc(N)c1C | 0.9 |

**C5H5F3O2 (±0.2 kcal/mol)**

| isomer | relative enthalpy (kcal/mol) |
| --- | --- |
| O=C(O)C/C=C/C(F)(F)F | 0.0 |
| O=C(O)C/C=C\C(F)(F)F | 1.6 |

**C11H16O3 (±0.6 kcal/mol)**

| isomer | relative enthalpy (kcal/mol) |
| --- | --- |
| COc1ccc(C(C)(OC)OC)cc1 | 17.9 |
| COC(O)(Cc1ccc(C)cc1)OC | 0.0 |
| C=C[C@@H](C[C@H](C=C)[C@@H]1CO1)OC(C)=O | 41.8 |
| COC(=O)[C@@H]1CCC(=O)[C@H](C2CC2)C1 | 4.5 |
| COc1ccc(COCCCO)cc1 | 17.1 |

**C6H7F3N2O2 (±0.6 kcal/mol)**

| isomer | relative enthalpy (kcal/mol) |
| --- | --- |
| CC(=O)[C@@](N)(C#N)COC(F)(F)F | 49.5 |
| C#C[C@@H](N)C(=O)NCOC(F)(F)F | 71.8 |
| NC(=O)N1C[C@@H](C(F)(F)F)CC1=O | 0.0 |

**C11H12S (±0.2 kcal/mol)**

| isomer | relative enthalpy (kcal/mol) |
| --- | --- |
| C=C(C)/C=C\c1cccc(S)c1 | 5.5 |
| C=C(C)/C=C/c1cccc(S)c1 | 0.0 |